Bond strengths of O=C(O)c1cc2cccc([N+](=O)[O-])c2[nH]1 (computed, isolated molecules, 298.15 K, ±0.6 kcal/mol)

bond: radicals formed; bond dissociation enthalpy (kcal/mol)
C-O: O=[C]c1cc2cccc([N+](=O)[O-])c2[nH]1 + hydroxyl radical, [OH]; 110.4
C-C: O=[C]O + O=[N+]([O-])c1cccc2c[c][nH]c12; 114.3
O-H: [O]C(=O)c1cc2cccc([N+](=O)[O-])c2[nH]1 + hydrogen atom, [H]; 112.0
C-H: O=C(O)c1[c]c2cccc([N+](=O)[O-])c2[nH]1 + hydrogen atom, [H]; 121.3
C-H: O=C(O)c1cc2[c]ccc([N+](=O)[O-])c2[nH]1 + hydrogen atom, [H]; 113.8
C-H: O=C(O)c1cc2c[c]cc([N+](=O)[O-])c2[nH]1 + hydrogen atom, [H]; 114.1
C-H: O=C(O)c1cc2cc[c]c([N+](=O)[O-])c2[nH]1 + hydrogen atom, [H]; 115.8
N-H: O=C(O)C1=Cc2cccc([N+](=O)[O-])c2[N]1 + hydrogen atom, [H]; 103.5
C-N: O=C(O)c1cc2ccc[c]c2[nH]1 + O=[N+][O-]; 76.4